**Reaction energies, computed (gas phase, 298.15 K, from a machine-learned potential, ±0.7 kcal/mol)**

reaction: type; heat of reaction (kcal/mol); ΔG (kcal/mol)
CCc1cc(Cc2ccccc2)n[nH]1 + ClCl (chlorine) = CCc1cc(C(Cl)c2ccccc2)n[nH]1 + Cl (hydrogen chloride): chlorination of a saturated carbon; -28.0; -27.3
CCc1cc(Cc2ccccc2)n[nH]1 + ClCl (chlorine) = CCc1cc(Cc2ccccc2Cl)n[nH]1 + Cl (hydrogen chloride): chlorination of the aromatic ring; -30.0; -29.1
N#CCC=C(O)CC(=O)O + ClCl (chlorine) = N#CC(Cl)C=C(O)CC(=O)O + Cl (hydrogen chloride): chlorination of a saturated carbon; -24.1; -23.4
N#CCC=C(O)CC(=O)O + [H][H] (hydrogen) = N#CCCC(O)CC(=O)O: hydrogenation of the C=C bond; -26.1; -17.2
CCc1cc(C#N)no1 + C (methane) = CC (ethane) + Cc1cc(C#N)no1: exchange of groups with methane; 2.4; 1.5
CCc1cc(C#N)no1 + ClCl (chlorine) = CC(Cl)c1cc(C#N)no1 + Cl (hydrogen chloride): chlorination of a saturated carbon; -26.9; -26.1
Cc1cccc(CCC=O)c1 + ClCl (chlorine) = O=CCCc1cccc(CCl)c1 + Cl (hydrogen chloride): chlorination of a saturated carbon; -27.4; -26.3
Cc1cccc(CCC=O)c1 + ClCl (chlorine) = Cc1cccc(CCC=O)c1Cl + Cl (hydrogen chloride): chlorination of the aromatic ring; -31.0; -29.1
CC(C)c1ccc(CO)o1 + O[N+](=O)[O-] (nitric acid) = CC(C)c1cc([N+](=O)[O-])c(CO)o1 + O (water): nitration of the aromatic ring with nitric acid; -29.8; -27.8
CC(C)c1ccc(CO)o1 + ClCl (chlorine) = CC(CCl)c1ccc(CO)o1 + Cl (hydrogen chloride): chlorination of a saturated carbon; -28.1; -27.7